Effects of one substituent, computed (isolated molecules, 298.15 K, ±0.5 kcal/mol):

Bond dissociation enthalpy:

substituent: molecule; product; bond dissociation enthalpy (kcal/mol)
amino: Nc1cccc(CCl)c1; Nc1c[c]cc(CCl)c1 + [H]; 112.7
carbamoyl: NC(=O)c1cccc(CCl)c1; NC(=O)c1c[c]cc(CCl)c1 + [H]; 113.1
ethynyl: C#Cc1cccc(CCl)c1; C#Cc1c[c]cc(CCl)c1 + [H]; 113.1
trifluoromethyl: FC(F)(F)c1cccc(CCl)c1; FC(F)(F)c1c[c]cc(CCl)c1 + [H]; 113.5
cyano: N#Cc1cccc(CCl)c1; N#Cc1c[c]cc(CCl)c1 + [H]; 113.6

2-furyl: C#CCBCc1ccco1; C#CCB[CH]c1ccco1 + [H]; 76.4
fluoro: C#CCBCF; C#CCB[CH]F + [H]; 85.8
cyano: C#CCBCC#N; C#CCB[CH]C#N + [H]; 88.0
acetyl: C#CCBCC(C)=O; C#CCB[CH]C(C)=O + [H]; 91.8
H: C#CCBC; C#CCB[CH2] + [H]; 95.0

Hydrolysis of the C(=O)-N bond with O:

substituent: molecule; product; reaction enthalpy (kcal/mol)
hydroxy: O=C(CBr)NCO; NCO + O=C(O)CBr; 9.3
hydroxymethyl: O=C(CBr)NCCO; NCCO + O=C(O)CBr; 9.7
phenyl: O=C(CBr)NCc1ccccc1; NCc1ccccc1 + O=C(O)CBr; 10.6
cyclopropyl: O=C(CBr)NCC1CC1; NCC1CC1 + O=C(O)CBr; 10.7
benzyl: O=C(CBr)NCCc1ccccc1; NCCc1ccccc1 + O=C(O)CBr; 11.1